## Computed deprotonation enthalpies of CC(=O)Oc1cccc(CCC=O)c1 (isolated molecules, 298.15 K, machine-learned potential, ±0.03 eV)

ion formed	atom	deprotonation enthalpy (eV)
CC(=O)Oc1cccc(C[CH-]C=O)c1	C	15.283
[CH2-]C(=O)Oc1cccc(CCC=O)c1	C	15.567